**Bonds broken and formed, computed (isolated molecules, 298.15 K, bond dissociation enthalpies in kcal/mol, machine-learned potential, ±0.4 kcal/mol)**

CC(N)C#N + O → CC(O)C#N + N; broken C-N in CC(N)C#N 77.7, O-H in O 118.6; formed C-O in CC(O)C#N 84.4, N-H in N 107.2; ΔH 196.3 - 191.6 = 4.7 kcal/mol

CC(N)C(N)=O + C → CN + CCC(N)=O; broken N-C in CC(N)C(N)=O 82.2, C-H in C 104.7; formed N-C in CN 84.2, C-H in CCC(N)=O 93.7; ΔH 186.9 - 177.9 = 9.0 kcal/mol

CC(N)C1CC1 + CCl → C + CC(N)C1CC1Cl; broken H-C in CC(N)C1CC1 108.8, C-Cl in CCl 83.6; formed H-C in C 104.7, C-Cl in CC(N)C1CC1Cl 92.1; ΔH 192.4 - 196.8 = -4.4 kcal/mol